# Conformers, computed (isolated molecules, atoms numbered as in the SMILES, hydrogens last, from a machine-learned potential, ±0.1 kcal/mol)

## COc1ccc([C@@H](C#N)CC(C)(C)C)cc1

conformer,shape,relative energy (kcal/mol)
1,C1-O2-C3-C4 180°; C5-C6-C7-C8 155°; C6-C7-C10-C11 157°; C7-C10-C11-C12 -65°,0.00
2,C1-O2-C3-C4 -180°; C5-C6-C7-C8 -36°; C6-C7-C10-C11 157°; C7-C10-C11-C12 56°,0.26
3,C1-O2-C3-C4 179°; C5-C6-C7-C8 -60°; C6-C7-C10-C11 65°; C7-C10-C11-C12 -75°,0.46
4,C1-O2-C3-C4 -179°; C5-C6-C7-C8 122°; C6-C7-C10-C11 65°; C7-C10-C11-C12 167°,0.51

## C[Si](C)(C)CONc1ncn[nH]1

conformer,shape,relative energy (kcal/mol)
1,C1-Si2-C5-O6 -63°; Si2-C5-O6-N7 -171°; C5-O6-N7-C8 126°; O6-N7-C8-N9 159°,0.00
2,C1-Si2-C5-O6 178°; Si2-C5-O6-N7 -175°; C5-O6-N7-C8 130°; O6-N7-C8-N9 158°,0.02
3,C1-Si2-C5-O6 -38°; Si2-C5-O6-N7 -52°; C5-O6-N7-C8 149°; O6-N7-C8-N9 158°,0.89
4,C1-Si2-C5-O6 66°; Si2-C5-O6-N7 82°; C5-O6-N7-C8 134°; O6-N7-C8-N9 158°,2.23

## C=Cc1nnc(C(=O)O)nc1C(=O)N[C@@H]1CN[C@@](N)(F)N[C@@H]1SC

conformer,shape,relative energy (kcal/mol)
1,C1-C2-C3-N4 2°; N5-C6-C7-O8 1°; C6-C7-O9-H28 180°; N10-C11-C12-O13 -175°; C11-C12-N14-C15 -169°; N14 on C15 axial; N19 on C18 equatorial; F20 on C18 axial; S23 on C22 equatorial; hydrogen bond N14-H···N10 2.07 Å,0.00
2,C1-C2-C3-N4 1°; N5-C6-C7-O8 173°; C6-C7-O9-H28 180°; N10-C11-C12-O13 166°; C11-C12-N14-C15 178°,1.90
3,C1-C2-C3-N4 -6°; N5-C6-C7-O8 -175°; C6-C7-O9-H28 -180°; N10-C11-C12-O13 177°; C11-C12-N14-C15 178°,3.76
4,C1-C2-C3-N4 -3°; N5-C6-C7-O8 174°; C6-C7-O9-H28 180°; N10-C11-C12-O13 173°; C11-C12-N14-C15 -178°,3.83
5,C1-C2-C3-N4 0°; N5-C6-C7-O8 -175°; C6-C7-O9-H28 -179°; N10-C11-C12-O13 -165°; C11-C12-N14-C15 -164°,5.06

## C=Cc1nnc(C(=O)O)nc1C(=O)N[C@@H]1CN[C@](N)(F)N[C@@H]1SC

conformer,shape,relative energy (kcal/mol)
1,C1-C2-C3-N4 3°; N5-C6-C7-O8 179°; C6-C7-O9-H28 0°; N10-C11-C12-O13 -178°; C11-C12-N14-C15 -174°; hydrogen bond O9-H···N5 2.01 Å,0.00
2,C1-C2-C3-N4 -3°; N5-C6-C7-O8 175°; C6-C7-O9-H28 180°; N10-C11-C12-O13 -178°; C11-C12-N14-C15 -175°; N14 on C15 equatorial; N19 on C18 equatorial; F20 on C18 axial; S23 on C22 axial,0.63
3,C1-C2-C3-N4 -3°; N5-C6-C7-O8 0°; C6-C7-O9-H28 -1°; N10-C11-C12-O13 -175°; C11-C12-N14-C15 -177°; hydrogen bond O9-H···N10 2.08 Å,1.76
4,C1-C2-C3-N4 4°; N5-C6-C7-O8 3°; C6-C7-O9-H28 -179°; N10-C11-C12-O13 -168°; C11-C12-N14-C15 -172°,2.54
5,C1-C2-C3-N4 -4°; N5-C6-C7-O8 176°; C6-C7-O9-H28 180°; N10-C11-C12-O13 174°; C11-C12-N14-C15 172°; hydrogen bond N14-H···N10 2.08 Å; hydrogen bond N21-H···O13 2.09 Å,3.37

## Nc1ccc(/C=C/C=C\C=C\O)cc1

conformer,shape,relative energy (kcal/mol)
1,H15-N1-C2-C3 157°; C4-C5-C6-C7 -1°; C6-C7-C8-C9 -180°; C8-C9-C10-C11 -180°; C10-C11-O12-H25 0°,0.00
2,H15-N1-C2-C3 156°; C4-C5-C6-C7 -1°; C6-C7-C8-C9 180°; C8-C9-C10-C11 -180°; C10-C11-O12-H25 -180°,0.95
3,H15-N1-C2-C3 -26°; C4-C5-C6-C7 175°; C6-C7-C8-C9 174°; C8-C9-C10-C11 -41°; C10-C11-O12-H25 -2°,2.94
4,H15-N1-C2-C3 -158°; C4-C5-C6-C7 14°; C6-C7-C8-C9 39°; C8-C9-C10-C11 -177°; C10-C11-O12-H25 1°,3.12

## C=CC[C@@H](C=C)S/C=C/C1CCC1

conformer,shape,relative energy (kcal/mol)
1,C1-C2-C3-C4 -115°; C2-C3-C4-C5 174°; C3-C4-C5-C6 10°; C3-C4-S7-C8 -63°; C4-S7-C8-C9 137°,0.00
2,C1-C2-C3-C4 -120°; C2-C3-C4-C5 64°; C3-C4-C5-C6 -129°; C3-C4-S7-C8 174°; C4-S7-C8-C9 136°,0.20
3,C1-C2-C3-C4 129°; C2-C3-C4-C5 -72°; C3-C4-C5-C6 5°; C3-C4-S7-C8 -82°; C4-S7-C8-C9 153°,1.77
4,C1-C2-C3-C4 119°; C2-C3-C4-C5 69°; C3-C4-C5-C6 16°; C3-C4-S7-C8 77°; C4-S7-C8-C9 167°,1.92
5,C1-C2-C3-C4 117°; C2-C3-C4-C5 -61°; C3-C4-C5-C6 -124°; C3-C4-S7-C8 170°; C4-S7-C8-C9 174°,2.64